Bond strengths, calculated (gas phase, 298.15 K, from a machine-learned potential, ±0.02 eV):

CN(C)CC(N)CCc1ccccc1

| bond | radicals formed | bond dissociation enthalpy (eV) |
| --- | --- | --- |
| C-N | [CH3] (methyl radical) + C[N]CC(N)CCc1ccccc1 | 3.392 |
| C-N | C[N]C + [CH2]C(N)CCc1ccccc1 | 3.491 |
| C-C | [CH2]N(C)C + N[CH]CCc1ccccc1 | 3.263 |
| C-N | CN(C)C[CH]CCc1ccccc1 + [NH2] (amino radical) | 3.724 |
| C-C | CN(C)C[CH]N + [CH2]Cc1ccccc1 | 3.554 |
| C-C | [CH2]C(N)CN(C)C + [CH2]c1ccccc1 (benzyl radical) | 3.373 |
| C-C | [CH2]CC(N)CN(C)C + [c]1ccccc1 (phenyl radical) | 4.445 |
| C-H | [CH2]N(C)CC(N)CCc1ccccc1 + [H] (hydrogen atom) | 4.019 |
| C-H | CN(C)[CH]C(N)CCc1ccccc1 + [H] (hydrogen atom) | 4.004 |
| C-H | CN(C)C[C](N)CCc1ccccc1 + [H] (hydrogen atom) | 3.871 |
| N-H | CN(C)CC([NH])CCc1ccccc1 + [H] (hydrogen atom) | 4.349 |
| C-H | CN(C)CC(N)[CH]Cc1ccccc1 + [H] (hydrogen atom) | 4.330 |
| C-H | CN(C)CC(N)C[CH]c1ccccc1 + [H] (hydrogen atom) | 3.775 |
| C-H | CN(C)CC(N)CCc1[c]cccc1 + [H] (hydrogen atom) | 4.871 |
| C-H | CN(C)CC(N)CCc1c[c]ccc1 + [H] (hydrogen atom) | 4.871 |
| C-H | CN(C)CC(N)CCc1cc[c]cc1 + [H] (hydrogen atom) | 4.871 |

CN(C)CC(N)CS

| bond | radicals formed | bond dissociation enthalpy (eV) |
| --- | --- | --- |
| C-N | [CH3] (methyl radical) + C[N]CC(N)CS | 3.340 |
| C-N | C[N]C + [CH2]C(N)CS | 3.456 |
| C-C | [CH2]N(C)C + N[CH]CS | 3.181 |
| C-N | CN(C)C[CH]CS + [NH2] (amino radical) | 3.688 |
| C-C | CN(C)C[CH]N + [CH2]S | 3.271 |
| C-S | [CH2]C(N)CN(C)C + [SH] (sulfanyl radical) | 3.256 |
| C-H | [CH2]N(C)CC(N)CS + [H] (hydrogen atom) | 4.023 |
| C-H | CN(C)[CH]C(N)CS + [H] (hydrogen atom) | 3.995 |
| C-H | CN(C)C[C](N)CS + [H] (hydrogen atom) | 3.849 |
| N-H | CN(C)CC([NH])CS + [H] (hydrogen atom) | 4.325 |
| C-H | CN(C)CC(N)[CH]S + [H] (hydrogen atom) | 4.024 |
| S-H | CN(C)CC(N)C[S] + [H] (hydrogen atom) | 3.748 |

CN(C)CC(N)CS(C)(=O)=O

| bond | radicals formed | bond dissociation enthalpy (eV) |
| --- | --- | --- |
| C-N | [CH3] (methyl radical) + C[N]CC(N)CS(C)(=O)=O | 3.326 |
| C-N | C[N]C + [CH2]C(N)CS(C)(=O)=O | 3.484 |
| C-C | [CH2]N(C)C + CS(=O)(=O)C[CH]N | 3.062 |
| C-N | CN(C)C[CH]CS(C)(=O)=O + [NH2] (amino radical) | 3.647 |
| C-C | CN(C)C[CH]N + [CH2]S(C)(=O)=O | 3.649 |
| C-S | [CH2]C(N)CN(C)C + C[S](=O)=O | 3.118 |
| C-S | CN(C)CC(N)C[S](=O)=O + [CH3] (methyl radical) | 3.053 |
| C-H | [CH2]N(C)CC(N)CS(C)(=O)=O + [H] (hydrogen atom) | 3.990 |
| C-H | CN(C)[CH]C(N)CS(C)(=O)=O + [H] (hydrogen atom) | 4.004 |
| C-H | CN(C)C[C](N)CS(C)(=O)=O + [H] (hydrogen atom) | 3.774 |
| N-H | CN(C)CC([NH])CS(C)(=O)=O + [H] (hydrogen atom) | 4.281 |
| C-H | CN(C)CC(N)[CH]S(C)(=O)=O + [H] (hydrogen atom) | 4.340 |
| C-H | [CH2]S(=O)(=O)CC(N)CN(C)C + [H] (hydrogen atom) | 4.473 |

CN(C)CC(N)C[N+](=O)[O-]

| bond | radicals formed | bond dissociation enthalpy (eV) |
| --- | --- | --- |
| C-N | [CH3] (methyl radical) + C[N]CC(N)C[N+](=O)[O-] | 3.371 |
| C-N | C[N]C + [CH2]C(N)C[N+](=O)[O-] | 3.542 |
| C-C | [CH2]N(C)C + N[CH]C[N+](=O)[O-] | 3.155 |
| C-N | CN(C)C[CH]C[N+](=O)[O-] + [NH2] (amino radical) | 3.757 |
| C-C | CN(C)C[CH]N + [CH2][N+](=O)[O-] | 3.590 |
| C-H | [CH2]N(C)CC(N)C[N+](=O)[O-] + [H] (hydrogen atom) | 4.046 |
| C-H | CN(C)[CH]C(N)C[N+](=O)[O-] + [H] (hydrogen atom) | 4.038 |
| C-H | CN(C)C[C](N)C[N+](=O)[O-] + [H] (hydrogen atom) | 3.793 |
| N-H | CN(C)CC([NH])C[N+](=O)[O-] + [H] (hydrogen atom) | 4.375 |
| C-H | CN(C)CC(N)[CH][N+](=O)[O-] + [H] (hydrogen atom) | 4.204 |
| C-N | [CH2]C(N)CN(C)C + O=[N+][O-] | 2.705 |

CN(C)CC(N)Cc1ccccc1

| bond | radicals formed | bond dissociation enthalpy (eV) |
| --- | --- | --- |
| C-N | [CH3] (methyl radical) + C[N]CC(N)Cc1ccccc1 | 3.364 |
| C-N | C[N]C + [CH2]C(N)Cc1ccccc1 | 3.491 |
| C-C | [CH2]N(C)C + N[CH]Cc1ccccc1 | 3.263 |
| C-N | CN(C)C[CH]Cc1ccccc1 + [NH2] (amino radical) | 3.747 |
| C-C | CN(C)C[CH]N + [CH2]c1ccccc1 (benzyl radical) | 3.029 |
| C-C | [CH2]C(N)CN(C)C + [c]1ccccc1 (phenyl radical) | 4.485 |
| C-H | [CH2]N(C)CC(N)Cc1ccccc1 + [H] (hydrogen atom) | 3.982 |
| C-H | CN(C)[CH]C(N)Cc1ccccc1 + [H] (hydrogen atom) | 4.051 |
| C-H | CN(C)C[C](N)Cc1ccccc1 + [H] (hydrogen atom) | 3.859 |
| N-H | CN(C)CC([NH])Cc1ccccc1 + [H] (hydrogen atom) | 4.358 |
| C-H | CN(C)CC(N)[CH]c1ccccc1 + [H] (hydrogen atom) | 3.834 |
| C-H | CN(C)CC(N)Cc1[c]cccc1 + [H] (hydrogen atom) | 4.862 |
| C-H | CN(C)CC(N)Cc1c[c]ccc1 + [H] (hydrogen atom) | 4.839 |
| C-H | CN(C)CC(N)Cc1cc[c]cc1 + [H] (hydrogen atom) | 4.856 |

COC(=O)CC(N)CBr

| bond | radicals formed | bond dissociation enthalpy (eV) |
| --- | --- | --- |
| C-O | [CH3] (methyl radical) + NC(CBr)CC([O])=O | 3.859 |
| C-O | C[O] (methoxy radical) + NC(CBr)C[C]=O | 4.384 |
| C-C | CO[C]=O + [CH2]C(N)CBr | 4.134 |
| C-C | [CH2]C(=O)OC + N[CH]CBr | 3.245 |
| C-N | COC(=O)C[CH]CBr + [NH2] (amino radical) | 3.693 |
| C-C | COC(=O)C[CH]N + [CH2]Br | 3.628 |
| C-Br | [CH2]C(N)CC(=O)OC + [Br] (bromine atom) | 3.130 |
| C-H | [CH2]OC(=O)CC(N)CBr + [H] (hydrogen atom) | 4.322 |
| C-H | COC(=O)[CH]C(N)CBr + [H] (hydrogen atom) | 4.176 |
| C-H | COC(=O)C[C](N)CBr + [H] (hydrogen atom) | 3.651 |
| N-H | COC(=O)CC([NH])CBr + [H] (hydrogen atom) | 4.411 |
| C-H | COC(=O)CC(N)[CH]Br + [H] (hydrogen atom) | 4.327 |

COC(=O)CC(N)CC#N

| bond | radicals formed | bond dissociation enthalpy (eV) |
| --- | --- | --- |
| C-O | [CH3] (methyl radical) + N#CCC(N)CC([O])=O | 3.881 |
| C-O | C[O] (methoxy radical) + N#CCC(N)C[C]=O | 4.403 |
| C-C | CO[C]=O + [CH2]C(N)CC#N | 4.126 |
| C-C | [CH2]C(=O)OC + N#CC[CH]N | 3.496 |
| C-N | COC(=O)C[CH]CC#N + [NH2] (amino radical) | 3.839 |
| C-C | COC(=O)C[CH]N + [CH2]C#N | 3.338 |
| C-C | [CH2]C(N)CC(=O)OC + [C]#N | 5.286 |
| C-H | [CH2]OC(=O)CC(N)CC#N + [H] (hydrogen atom) | 4.325 |
| C-H | COC(=O)[CH]C(N)CC#N + [H] (hydrogen atom) | 4.226 |
| C-H | COC(=O)C[C](N)CC#N + [H] (hydrogen atom) | 3.977 |
| N-H | COC(=O)CC([NH])CC#N + [H] (hydrogen atom) | 4.399 |
| C-H | COC(=O)CC(N)[CH]C#N + [H] (hydrogen atom) | 4.083 |

COC(=O)CC(N)CC(=O)O

| bond | radicals formed | bond dissociation enthalpy (eV) |
| --- | --- | --- |
| C-O | [CH3] (methyl radical) + NC(CC([O])=O)CC(=O)O | 3.872 |
| C-O | C[O] (methoxy radical) + NC(C[C]=O)CC(=O)O | 4.379 |
| C-C | CO[C]=O + [CH2]C(N)CC(=O)O | 4.125 |
| C-C | [CH2]C(=O)OC + N[CH]CC(=O)O | 3.475 |
| C-N | COC(=O)C[CH]CC(=O)O + [NH2] (amino radical) | 3.847 |
| C-C | COC(=O)C[CH]N + [CH2]C(=O)O | 3.475 |
| C-C | [CH2]C(N)CC(=O)OC + O=[C]O | 4.086 |
| C-O | COC(=O)CC(N)C[C]=O + [OH] (hydroxyl radical) | 4.775 |
| C-H | [CH2]OC(=O)CC(N)CC(=O)O + [H] (hydrogen atom) | 4.327 |
| C-H | COC(=O)[CH]C(N)CC(=O)O + [H] (hydrogen atom) | 4.153 |
| C-H | COC(=O)C[C](N)CC(=O)O + [H] (hydrogen atom) | 3.965 |
| N-H | COC(=O)CC([NH])CC(=O)O + [H] (hydrogen atom) | 4.413 |
| C-H | COC(=O)CC(N)[CH]C(=O)O + [H] (hydrogen atom) | 4.131 |
| O-H | COC(=O)CC(N)CC([O])=O + [H] (hydrogen atom) | 4.797 |